Computed vibrations of OC/C=C/C=C/C=C\Cc1ccccc1, C14H16O (isolated molecules, harmonic):

Vibrational wavenumbers, cm⁻¹: 12, 22, 42, 65, 77, 108, 140, 174, 215, 239, 271, 300, 330, 355, 396, 411, 447, 477, 515, 526, 588, 628, 635, 710, 751, 756, 823, 845, 860, 889, 922, 935, 950, 956, 988, 994, 1004, 1007, 1019, 1024, 1047, 1050, 1098, 1112, 1137, 1170, 1173, 1194, 1200, 1218, 1223, 1250, 1280, 1304, 1320, 1324, 1334, 1339, 1366, 1373, 1419, 1446, 1484, 1491, 1512, 1532, 1632, 1634, 1652, 1687, 1696, 3021, 3046, 3091, 3093, 3134, 3145, 3146, 3152, 3161, 3168, 3170, 3171, 3185, 3195, 3206, 3837
Zero-point energy: 688.0 kJ/mol
Entropy at 298.15 K (vibrations below 60 cm^-1 counted as 60): 518.7 J/(mol K)
Rotational constants (GHz): 1.311, 0.171, 0.157